# Computed bond dissociation enthalpy by substituent (gas phase, 298.15 K, from a machine-learned potential, ±2 kJ/mol)

substituent: molecule | product | bond dissociation enthalpy (kJ/mol)
H: C1CCNCC1 (piperidine) | C1CC[N]CC1 + [H] | 397.7
carboxy: O=C(O)C1CCCCN1 | O=C(O)C1CCCC[N]1 + [H] | 393.5
phenyl: c1ccc(C2CCCCN2)cc1 | c1ccc(C2CCCC[N]2)cc1 + [H] | 399.9
chloro: ClC1CCCCN1 | ClC1CCCC[N]1 + [H] | 418.7
bromo: BrC1CCCCN1 | BrC1CCCC[N]1 + [H] | 418.8

methylthio: CSC(=O)CCC(=O)S(C)(=O)=O | [CH2]C(=O)SC + [CH2]C(=O)S(C)(=O)=O | 334.2
carboxy: CS(=O)(=O)C(=O)CCC(=O)C(=O)O | [CH2]C(=O)S(C)(=O)=O + [CH2]C(=O)C(=O)O | 323.5
cyanomethyl: CS(=O)(=O)C(=O)CCC(=O)CC#N | [CH2]C(=O)S(C)(=O)=O + [CH2]C(=O)CC#N | 333.7
H: CS(=O)(=O)C(=O)CCC=O | [CH2]C(=O)S(C)(=O)=O + [CH2]C=O | 326.8
methoxy: COC(=O)CCC(=O)S(C)(=O)=O | [CH2]C(=O)OC + [CH2]C(=O)S(C)(=O)=O | 341.0

carbamoyl: NC(=O)CC(=O)Nc1cccc(C(=O)O)c1 | NC(=O)CC(=O)Nc1c[c]cc(C(=O)O)c1 + [H] | 472.3
methyl: CCC(=O)Nc1cccc(C(=O)O)c1 | CCC(=O)Nc1c[c]cc(C(=O)O)c1 + [H] | 472.5
formyl: O=CCC(=O)Nc1cccc(C(=O)O)c1 | O=CCC(=O)Nc1c[c]cc(C(=O)O)c1 + [H] | 472.5
hydroxymethyl: O=C(CCO)Nc1cccc(C(=O)O)c1 | O=C(CCO)Nc1c[c]cc(C(=O)O)c1 + [H] | 472.1
chloro: O=C(CCl)Nc1cccc(C(=O)O)c1 | O=C(CCl)Nc1c[c]cc(C(=O)O)c1 + [H] | 473.2